Tautomeric equilibria (computed, isolated molecules, 298.15 K, ±2 kJ/mol)

tautomer A	tautomer B	ΔH (A to B) (kJ/mol)	ΔG (A to B) (kJ/mol)
COC(=O)c1cnccc1S	COC(=O)C1C=NC=CC1=S	127	124
COC(=O)c1cnccc1S	COC(=O)c1c[nH]ccc1=S	46	44